# Conformers of C[C@H](N)c1nc2c(s1)COCC2 (computed, isolated molecules, atoms numbered as in the SMILES, hydrogens last, machine-learned potential, ±0.4 kJ/mol)

conformer,shape,energy above the lowest (kJ/mol)
1,C1-C2-N3-H17 168°; C1-C2-C4-N5 -81°,0.0
2,C1-C2-N3-H17 177°; C1-C2-C4-N5 88°,2.6
3,C1-C2-N3-H17 -60°; C1-C2-C4-N5 -122°,5.0
4,C1-C2-N3-H17 180°; C1-C2-C4-N5 20°,12.5